Conformers (computed, isolated molecules, atoms numbered as in the SMILES, hydrogens last, ±0.1 kcal/mol)

**NC(=O)[C@H]1CCC[C@@H]2CNC[C@@H]21**

conformer	shape	relative energy (kcal/mol)
1	H13-N1-C2-O3 -171°; N1-C2-C4-C5 122°; C2 on C4 equatorial; C9 on C8 axial; C11 on C12 equatorial	0.00
2	H13-N1-C2-O3 171°; N1-C2-C4-C5 101°; C2 on C4 equatorial; C9 on C8 axial; C11 on C12 equatorial	1.09
3	H13-N1-C2-O3 -172°; N1-C2-C4-C5 75°; C2 on C4 axial; C9 on C8 equatorial; C11 on C12 axial	1.96
4	H13-N1-C2-O3 -168°; N1-C2-C4-C5 -63°; C2 on C4 equatorial; C9 on C8 axial; C11 on C12 equatorial	2.74
5	H13-N1-C2-O3 0°; N1-C2-C4-C5 113°	3.26

**NC(=O)[C@H]1CCC[C@H]2CNC[C@]21Cl**

conformer	shape	relative energy (kcal/mol)
1	H14-N1-C2-O3 -161°; N1-C2-C4-C5 131°; C2 on C4 equatorial; C9 on C8 equatorial; C11 on C12 axial; Cl13 on C12 equatorial	0.00
2	H14-N1-C2-O3 -161°; N1-C2-C4-C5 137°; C2 on C4 equatorial; C9 on C8 equatorial; C11 on C12 axial; Cl13 on C12 equatorial	1.16
3	H14-N1-C2-O3 169°; N1-C2-C4-C5 140°; C2 on C4 axial; C9 on C8 axial; C11 on C12 equatorial; Cl13 on C12 axial	4.00

**NC(=O)[C@H]1CCC[C@@H]2CNC[C@]21Cl**

conformer	shape	relative energy (kcal/mol)
1	H14-N1-C2-O3 -179°; N1-C2-C4-C5 123°; C2 on C4 axial; C9 on C8 equatorial; C11 on C12 equatorial; Cl13 on C12 axial	0.00
2	H14-N1-C2-O3 3°; N1-C2-C4-C5 116°; C2 on C4 axial; C9 on C8 equatorial; C11 on C12 equatorial; Cl13 on C12 axial	1.45
3	H14-N1-C2-O3 -168°; N1-C2-C4-C5 -16°; C2 on C4 axial; C9 on C8 equatorial; C11 on C12 equatorial; Cl13 on C12 axial	2.69

**NC(=O)[C@H]1CCC[C@@H]2CNC[C@@]21Cl**

conformer	shape	relative energy (kcal/mol)
1	H14-N1-C2-O3 12°; N1-C2-C4-C5 -35°; C2 on C4 equatorial; C9 on C8 axial; C11 on C12 equatorial; Cl13 on C12 axial	0.00
2	H14-N1-C2-O3 -163°; N1-C2-C4-C5 112°; C2 on C4 axial; C9 on C8 equatorial; C11 on C12 axial; Cl13 on C12 equatorial	0.69
3	H14-N1-C2-O3 -9°; N1-C2-C4-C5 -116°; C2 on C4 equatorial; C9 on C8 axial; C11 on C12 equatorial; Cl13 on C12 axial	2.34
4	H14-N1-C2-O3 8°; N1-C2-C4-C5 151°; C2 on C4 equatorial; C9 on C8 axial; C11 on C12 equatorial; Cl13 on C12 axial	3.70